Computed bonds broken and formed (gas phase, 298.15 K, bond dissociation enthalpies in kJ/mol, ±2 kJ/mol)

CC(C)(C)COCN + OO → NCOCO + CC(C)(C)O: ΔH -247 kJ/mol
  broken: C-C in CC(C)(C)COCN 352, O-O in OO 210
  formed: C-O in NCOCO 407, C-O in CC(C)(C)O 402